**Vibrations (computed, isolated molecules, harmonic)**

CP(C)C[P@@](C)c1ccccc1/C=C(/c1cccnc1)[N+](=O)[O-], C17H20N2O2P2:

Vibrational wavenumbers, cm⁻¹: 18, 31, 35, 41, 43, 48, 57, 66, 95, 120, 132, 140, 163, 190, 196, 202, 210, 222, 238, 262, 266, 281, 284, 326, 332, 342, 401, 411, 416, 452, 483, 527, 550, 606, 628, 661, 666, 687, 696, 708, 717, 718, 730, 749, 753, 766, 768, 776, 816, 828, 851, 870, 877, 881, 895, 901, 906, 935, 943, 966, 970, 972, 997, 1004, 1006, 1041, 1060, 1069, 1087, 1096, 1150, 1150, 1156, 1181, 1215, 1223, 1267, 1291, 1297, 1309, 1312, 1323, 1328, 1330, 1374, 1410, 1420, 1458, 1465, 1466, 1471, 1474, 1475, 1478, 1480, 1496, 1514, 1586, 1607, 1614, 1634, 1638, 1697, 3016, 3019, 3022, 3029, 3082, 3107, 3110, 3118, 3123, 3125, 3130, 3156, 3172, 3181, 3181, 3185, 3187, 3201, 3209, 3213
Zero-point energy: 211.6 kcal/mol
Entropy at 298.15 K (vibrations below 60 cm^-1 counted as 60): 688.4 J/(mol K)
Rotational constants (GHz): 0.273, 0.189, 0.137

C1CNCC[C@@H](CCC[C@@H]2CCCNC2)C1, C14H28N2:

Vibrational wavenumbers, cm⁻¹: 19, 32, 37, 76, 97, 132, 152, 172, 192, 231, 239, 262, 296, 330, 334, 356, 378, 401, 438, 453, 480, 500, 544, 575, 622, 705, 737, 753, 768, 810, 828, 842, 865, 871, 886, 890, 921, 925, 933, 964, 981, 994, 1017, 1047, 1049, 1055, 1070, 1078, 1089, 1114, 1118, 1127, 1138, 1146, 1169, 1191, 1194, 1219, 1227, 1241, 1250, 1261, 1276, 1288, 1299, 1314, 1320, 1333, 1340, 1341, 1347, 1352, 1366, 1374, 1378, 1383, 1387, 1392, 1396, 1400, 1404, 1411, 1416, 1418, 1479, 1480, 1485, 1486, 1489, 1490, 1492, 1492, 1494, 1500, 1502, 1504, 1510, 1512, 2981, 2997, 3000, 3003, 3008, 3010, 3011, 3014, 3016, 3017, 3022, 3024, 3027, 3030, 3040, 3045, 3053, 3055, 3058, 3062, 3071, 3072, 3078, 3080, 3087, 3091, 3505, 3530
Zero-point energy: 259.7 kcal/mol
Entropy at 298.15 K (vibrations below 60 cm^-1 counted as 60): 536.5 J/(mol K)
Rotational constants (GHz): 1.347, 0.163, 0.158

C1CNCC[C@@H](CCC[C@H]2CCCNC2)C1, C14H28N2:

Vibrational wavenumbers, cm⁻¹: 20, 37, 39, 82, 94, 141, 156, 191, 194, 237, 243, 261, 294, 334, 338, 352, 383, 402, 439, 457, 480, 512, 522, 584, 616, 723, 744, 761, 776, 798, 827, 829, 857, 871, 884, 892, 926, 942, 960, 971, 980, 1002, 1018, 1024, 1046, 1058, 1063, 1082, 1085, 1107, 1118, 1122, 1140, 1146, 1167, 1186, 1198, 1206, 1221, 1248, 1252, 1263, 1268, 1292, 1298, 1313, 1326, 1333, 1340, 1342, 1351, 1354, 1367, 1373, 1375, 1382, 1385, 1391, 1394, 1398, 1403, 1409, 1410, 1415, 1479, 1479, 1484, 1486, 1488, 1488, 1489, 1491, 1495, 1499, 1503, 1506, 1510, 1516, 2981, 2999, 3000, 3002, 3009, 3011, 3012, 3015, 3016, 3019, 3020, 3022, 3023, 3033, 3038, 3045, 3054, 3061, 3063, 3069, 3071, 3074, 3075, 3081, 3084, 3088, 3505, 3517
Zero-point energy: 259.8 kcal/mol
Entropy at 298.15 K (vibrations below 60 cm^-1 counted as 60): 533.9 J/(mol K)
Rotational constants (GHz): 1.098, 0.187, 0.177

CC[C@@H]1C[C@@H](CN)CO1, C7H15NO:

Vibrational wavenumbers, cm⁻¹: 27, 104, 133, 170, 183, 228, 242, 266, 328, 427, 460, 492, 626, 653, 776, 827, 858, 874, 938, 946, 965, 992, 1034, 1065, 1081, 1090, 1109, 1124, 1157, 1170, 1196, 1246, 1265, 1290, 1301, 1313, 1336, 1343, 1350, 1376, 1401, 1416, 1429, 1430, 1482, 1497, 1505, 1510, 1516, 1523, 1659, 2947, 2984, 2996, 3033, 3037, 3041, 3052, 3059, 3076, 3103, 3112, 3132, 3138, 3501, 3589
Zero-point energy: 138.0 kcal/mol
Entropy at 298.15 K (vibrations below 60 cm^-1 counted as 60): 405.6 J/(mol K)
Rotational constants (GHz): 4.636, 0.788, 0.721

CC[C@@H]1C[C@H](CN)CO1, C7H15NO:

Vibrational wavenumbers, cm⁻¹: 49, 118, 147, 187, 210, 241, 271, 297, 365, 402, 455, 508, 643, 758, 778, 809, 838, 855, 931, 954, 956, 994, 1008, 1040, 1064, 1086, 1108, 1134, 1159, 1173, 1201, 1222, 1246, 1286, 1298, 1311, 1327, 1347, 1357, 1387, 1394, 1415, 1426, 1434, 1489, 1491, 1505, 1516, 1517, 1526, 1654, 2968, 2970, 2990, 3036, 3039, 3053, 3065, 3075, 3082, 3092, 3111, 3121, 3130, 3502, 3595
Zero-point energy: 138.3 kcal/mol
Entropy at 298.15 K (vibrations below 60 cm^-1 counted as 60): 398.4 J/(mol K)
Rotational constants (GHz): 2.720, 1.116, 1.034